Calculated bonds broken and formed (gas phase, 298.15 K, bond dissociation enthalpies in kcal/mol, ±0.6 kcal/mol)

COc1ccc2nccnc2c1 + ClCl -> COc1ccc2ncc(Cl)nc2c1 + Cl; broken C-H in COc1ccc2nccnc2c1 106.3, Cl-Cl in ClCl 57.8; formed C-Cl in COc1ccc2ncc(Cl)nc2c1 92.1, H-Cl in Cl 103.0; ΔH 164.1 - 195.1 = -31.0 kcal/mol